Calculated conformers (isolated molecules, atoms numbered as in the SMILES, hydrogens last, from a machine-learned potential, ±0.4 kJ/mol)

C#C[C@H]1O[C@H]2CNC[C@@]2(Br)[C@H](C#N)[C@@H]1[C@@H](O)[C@@H]1CCCOOC1:

conformer	shape	energy above the lowest (kJ/mol)
1	C11-C14-C15-O16 -79°; C14-C15-O16-H35 70°; C14-C15-C17-C18 179°; C2 on C3 equatorial; C6 on C5 equatorial; C8 on C9 axial; Br10 on C9 equatorial; C12 on C11 axial; C15 on C14 equatorial; hydrogen bond O16-H···N13 2.26 Å	0.00
2	C11-C14-C15-O16 44°; C14-C15-O16-H35 162°; C14-C15-C17-C18 -51°; C2 on C3 equatorial; C6 on C5 equatorial; C8 on C9 axial; Br10 on C9 equatorial; C12 on C11 axial; C15 on C14 equatorial; hydrogen bond O16-H···O22 1.93 Å	4.61
3	C11-C14-C15-O16 53°; C14-C15-O16-H35 84°; C14-C15-C17-C18 -59°; C2 on C3 equatorial; C6 on C5 equatorial; C8 on C9 axial; Br10 on C9 equatorial; C12 on C11 axial; C15 on C14 equatorial	10.26
4	C11-C14-C15-O16 -79°; C14-C15-O16-H35 69°; C14-C15-C17-C18 -179°; C2 on C3 equatorial; C6 on C5 equatorial; C8 on C9 axial; Br10 on C9 equatorial; C12 on C11 axial; C15 on C14 equatorial; hydrogen bond O16-H···N13 2.26 Å	11.25

O/C(=C/Oc1ccccc1)CC(F)F:

conformer	shape	energy above the lowest (kJ/mol)
1	H15-O1-C2-C3 149°; C2-C3-O4-C5 -134°; C3-O4-C5-C6 18°; O1-C2-C11-C12 73°; C2-C11-C12-F13 -61°	0.00
2	H15-O1-C2-C3 153°; C2-C3-O4-C5 133°; C3-O4-C5-C6 165°; O1-C2-C11-C12 72°; C2-C11-C12-F13 -60°	0.14
3	H15-O1-C2-C3 -152°; C2-C3-O4-C5 -135°; C3-O4-C5-C6 -163°; O1-C2-C11-C12 -65°; C2-C11-C12-F13 61°	3.50

O/C(=C\Oc1ccccc1)CC(F)F:

conformer	shape	energy above the lowest (kJ/mol)
1	H15-O1-C2-C3 0°; C2-C3-O4-C5 129°; C3-O4-C5-C6 -21°; O1-C2-C11-C12 -65°; C2-C11-C12-F13 177°	0.00
2	H15-O1-C2-C3 0°; C2-C3-O4-C5 135°; C3-O4-C5-C6 159°; O1-C2-C11-C12 -64°; C2-C11-C12-F13 -65°	0.03
3	H15-O1-C2-C3 1°; C2-C3-O4-C5 140°; C3-O4-C5-C6 161°; O1-C2-C11-C12 65°; C2-C11-C12-F13 -175°	1.38
4	H15-O1-C2-C3 0°; C2-C3-O4-C5 138°; C3-O4-C5-C6 159°; O1-C2-C11-C12 -73°; C2-C11-C12-F13 -172°	8.56

C[C@H](Oc1ccccc1Cl)[C@@H](O)c1nncc2ccccc12:

conformer	shape	energy above the lowest (kJ/mol)
1	C1-C2-O3-C4 158°; C2-O3-C4-C5 -1°; C1-C2-C11-O12 -77°; C2-C11-O12-H32 105°; C2-C11-C13-N14 -98°; hydrogen bond O12-H···N14 1.96 Å	0.00
2	C1-C2-O3-C4 151°; C2-O3-C4-C5 121°; C1-C2-C11-O12 50°; C2-C11-O12-H32 114°; C2-C11-C13-N14 -114°; hydrogen bond O12-H···N14 1.92 Å	4.23
3	C1-C2-O3-C4 85°; C2-O3-C4-C5 -104°; C1-C2-C11-O12 -61°; C2-C11-O12-H32 101°; C2-C11-C13-N14 -96°; hydrogen bond O12-H···N14 1.99 Å	7.03